Conformers, calculated (isolated molecules, atoms numbered as in the SMILES, hydrogens last, from a machine-learned potential, ±0.1 kcal/mol)

C#CC[C@@H]1C(=O)NC(=O)[C@H]1C(=C)C

conformer: shape | relative energy (kcal/mol)
1: C2-C3-C4-C5 64°; C8-C10-C11-C12 -133° | 0.00
2: C2-C3-C4-C5 66°; C8-C10-C11-C12 112° | 0.81
3: C2-C3-C4-C5 64°; C8-C10-C11-C12 8° | 1.05
4: C2-C3-C4-C5 -180°; C8-C10-C11-C12 93° | 1.32
5: C2-C3-C4-C5 -74°; C8-C10-C11-C12 -130° | 2.94

C#CC[C@@H]1C(=O)NC(=O)[C@@H]1C(=O)OC

1: C2-C3-C4-C5 178°; C8-C10-C11-O12 -68°; C10-C11-O13-C14 -179° | 0.00
2: C2-C3-C4-C5 -175°; C8-C10-C11-O12 123°; C10-C11-O13-C14 179° | 1.34
3: C2-C3-C4-C5 56°; C8-C10-C11-O12 169°; C10-C11-O13-C14 -177° | 1.86
4: C2-C3-C4-C5 59°; C8-C10-C11-O12 -11°; C10-C11-O13-C14 177° | 2.35
5: C2-C3-C4-C5 -76°; C8-C10-C11-O12 137°; C10-C11-O13-C14 -178° | 3.17

C#CC[C@@H]1C(=O)NC(=O)[C@H]1C(=O)OC

1: C2-C3-C4-C5 67°; C8-C10-C11-O12 90°; C10-C11-O13-C14 176° | 0.00
2: C2-C3-C4-C5 179°; C8-C10-C11-O12 84°; C10-C11-O13-C14 176° | 0.41
3: C2-C3-C4-C5 63°; C8-C10-C11-O12 -129°; C10-C11-O13-C14 -180° | 1.11
4: C2-C3-C4-C5 -179°; C8-C10-C11-O12 -111°; C10-C11-O13-C14 -177° | 1.66
5: C2-C3-C4-C5 -69°; C8-C10-C11-O12 -128°; C10-C11-O13-C14 -180° | 4.44

C#CC[C@@H]1C(=O)NC(=O)[C@@H]1C(C)C

1: C2-C3-C4-C5 -173°; C8-C10-C11-C12 -48° | 0.00
2: C2-C3-C4-C5 61°; C8-C10-C11-C12 55° | 1.43
3: C2-C3-C4-C5 -163°; C8-C10-C11-C12 170° | 2.85
4: C2-C3-C4-C5 -74°; C8-C10-C11-C12 75° | 3.01
5: C2-C3-C4-C5 -160°; C8-C10-C11-C12 38° | 3.13

C#CC[C@@H]1C(=O)NC(=O)[C@H]1C(C)C

1: C2-C3-C4-C5 64°; C8-C10-C11-C12 -176° | 0.00
2: C2-C3-C4-C5 -177°; C8-C10-C11-C12 -174° | 0.61
3: C2-C3-C4-C5 65°; C8-C10-C11-C12 -63° | 1.11
4: C2-C3-C4-C5 -178°; C8-C10-C11-C12 -53° | 1.83
5: C2-C3-C4-C5 -74°; C8-C10-C11-C12 59° | 3.02

C#CC[C@@H]1C(=O)NC(=O)[C@H]1C(F)(F)F

1: C2-C3-C4-C5 66°; C8-C10-C11-F12 174° | 0.00
2: C2-C3-C4-C5 178°; C8-C10-C11-F12 -63° | 1.45
3: C2-C3-C4-C5 -73°; C8-C10-C11-F12 -66° | 3.76